## Proton affinities of O=Cc1cccnn1 (computed, isolated molecules, 298.15 K, machine-learned potential, ±0.02 eV)

ion formed	atom	proton affinity (eV)
O=Cc1cccn[nH+]1	N	9.197
O=Cc1ccc[nH+]n1	N	9.186
[OH+]=Cc1cccnn1	O	8.310